Bond strengths, calculated (isolated molecules, 298.15 K, some bonds left out, from a machine-learned potential, ±2 kJ/mol)

ClN1CCN(c2ccccc2)CC1

{"bond": "Cl-N", "radicals_formed": "chlorine atom ([Cl]) + c1ccc(N2CC[N]CC2)cc1", "bond_dissociation_enthalpy_kj_per_mol": 248}
{"bond": "C-H", "radicals_formed": "ClN1C[CH]N(c2ccccc2)CC1 + hydrogen atom ([H])", "bond_dissociation_enthalpy_kj_per_mol": 381}
{"bond": "C-N", "radicals_formed": "ClN1CC[N]CC1 + phenyl radical ([c]1ccccc1)", "bond_dissociation_enthalpy_kj_per_mol": 401}
{"bond": "C-H", "radicals_formed": "ClN1CCN(c2[c]cccc2)CC1 + hydrogen atom ([H])", "bond_dissociation_enthalpy_kj_per_mol": 466}
{"bond": "C-H", "radicals_formed": "ClN1CCN(c2c[c]ccc2)CC1 + hydrogen atom ([H])", "bond_dissociation_enthalpy_kj_per_mol": 470}
{"bond": "C-H", "radicals_formed": "ClN1CCN(c2cc[c]cc2)CC1 + hydrogen atom ([H])", "bond_dissociation_enthalpy_kj_per_mol": 475}

FC(F)(F)N1CCN(Cc2ccccc2)CC1

{"bond": "C-N", "radicals_formed": "FC(F)(F)N1CC[N]CC1 + benzyl radical ([CH2]c1ccccc1)", "bond_dissociation_enthalpy_kj_per_mol": 297}
{"bond": "C-H", "radicals_formed": "FC(F)(F)N1CCN([CH]c2ccccc2)CC1 + hydrogen atom ([H])", "bond_dissociation_enthalpy_kj_per_mol": 356}
{"bond": "C-H", "radicals_formed": "FC(F)(F)N1C[CH]N(Cc2ccccc2)CC1 + hydrogen atom ([H])", "bond_dissociation_enthalpy_kj_per_mol": 391}
{"bond": "C-C", "radicals_formed": "[CH2]N1CCN(C(F)(F)F)CC1 + phenyl radical ([c]1ccccc1)", "bond_dissociation_enthalpy_kj_per_mol": 402}
{"bond": "C-H", "radicals_formed": "FC(F)(F)N1[CH]CN(Cc2ccccc2)CC1 + hydrogen atom ([H])", "bond_dissociation_enthalpy_kj_per_mol": 403}
{"bond": "C-N", "radicals_formed": "F[C](F)F + c1ccc(CN2CC[N]CC2)cc1", "bond_dissociation_enthalpy_kj_per_mol": 409}
{"bond": "C-H", "radicals_formed": "FC(F)(F)N1CCN(Cc2c[c]ccc2)CC1 + hydrogen atom ([H])", "bond_dissociation_enthalpy_kj_per_mol": 471}
{"bond": "C-H", "radicals_formed": "FC(F)(F)N1CCN(Cc2[c]cccc2)CC1 + hydrogen atom ([H])", "bond_dissociation_enthalpy_kj_per_mol": 471}
{"bond": "C-H", "radicals_formed": "FC(F)(F)N1CCN(Cc2cc[c]cc2)CC1 + hydrogen atom ([H])", "bond_dissociation_enthalpy_kj_per_mol": 472}
{"bond": "C-F", "radicals_formed": "fluorine atom ([F]) + F[C](F)N1CCN(Cc2ccccc2)CC1", "bond_dissociation_enthalpy_kj_per_mol": 524}

FC(F)(F)N1CCN(Cl)CC1

{"bond": "Cl-N", "radicals_formed": "FC(F)(F)N1CC[N]CC1 + chlorine atom ([Cl])", "bond_dissociation_enthalpy_kj_per_mol": 248}
{"bond": "C-H", "radicals_formed": "FC(F)(F)N1[CH]CN(Cl)CC1 + hydrogen atom ([H])", "bond_dissociation_enthalpy_kj_per_mol": 403}
{"bond": "C-N", "radicals_formed": "F[C](F)F + ClN1CC[N]CC1", "bond_dissociation_enthalpy_kj_per_mol": 406}
{"bond": "C-F", "radicals_formed": "fluorine atom ([F]) + F[C](F)N1CCN(Cl)CC1", "bond_dissociation_enthalpy_kj_per_mol": 524}

FC(F)(F)N1CCN(S)CC1

{"bond": "N-S", "radicals_formed": "FC(F)(F)N1CC[N]CC1 + sulfanyl radical ([SH])", "bond_dissociation_enthalpy_kj_per_mol": 266}
{"bond": "S-H", "radicals_formed": "FC(F)(F)N1CCN([S])CC1 + hydrogen atom ([H])", "bond_dissociation_enthalpy_kj_per_mol": 299}
{"bond": "C-H", "radicals_formed": "FC(F)(F)N1C[CH]N(S)CC1 + hydrogen atom ([H])", "bond_dissociation_enthalpy_kj_per_mol": 398}
{"bond": "C-H", "radicals_formed": "FC(F)(F)N1[CH]CN(S)CC1 + hydrogen atom ([H])", "bond_dissociation_enthalpy_kj_per_mol": 403}
{"bond": "C-N", "radicals_formed": "F[C](F)F + SN1CC[N]CC1", "bond_dissociation_enthalpy_kj_per_mol": 407}
{"bond": "C-F", "radicals_formed": "fluorine atom ([F]) + F[C](F)N1CCN(S)CC1", "bond_dissociation_enthalpy_kj_per_mol": 524}

FC(F)(F)N1CCN(c2ccccc2)CC1

{"bond": "C-H", "radicals_formed": "FC(F)(F)N1C[CH]N(c2ccccc2)CC1 + hydrogen atom ([H])", "bond_dissociation_enthalpy_kj_per_mol": 390}
{"bond": "C-N", "radicals_formed": "FC(F)(F)N1CC[N]CC1 + phenyl radical ([c]1ccccc1)", "bond_dissociation_enthalpy_kj_per_mol": 403}
{"bond": "C-H", "radicals_formed": "FC(F)(F)N1[CH]CN(c2ccccc2)CC1 + hydrogen atom ([H])", "bond_dissociation_enthalpy_kj_per_mol": 404}
{"bond": "C-N", "radicals_formed": "F[C](F)F + c1ccc(N2CC[N]CC2)cc1", "bond_dissociation_enthalpy_kj_per_mol": 408}
{"bond": "C-H", "radicals_formed": "FC(F)(F)N1CCN(c2[c]cccc2)CC1 + hydrogen atom ([H])", "bond_dissociation_enthalpy_kj_per_mol": 467}
{"bond": "C-H", "radicals_formed": "FC(F)(F)N1CCN(c2c[c]ccc2)CC1 + hydrogen atom ([H])", "bond_dissociation_enthalpy_kj_per_mol": 470}
{"bond": "C-H", "radicals_formed": "FC(F)(F)N1CCN(c2cc[c]cc2)CC1 + hydrogen atom ([H])", "bond_dissociation_enthalpy_kj_per_mol": 475}
{"bond": "C-F", "radicals_formed": "fluorine atom ([F]) + F[C](F)N1CCN(c2ccccc2)CC1", "bond_dissociation_enthalpy_kj_per_mol": 524}

FN1CCN(C2CC2)CC1

{"bond": "F-N", "radicals_formed": "fluorine atom ([F]) + C1CN(C2CC2)CC[N]1", "bond_dissociation_enthalpy_kj_per_mol": 302}
{"bond": "C-N", "radicals_formed": "FN1CC[N]CC1 + [CH]1CC1", "bond_dissociation_enthalpy_kj_per_mol": 385}
{"bond": "C-H", "radicals_formed": "FN1C[CH]N(C2CC2)CC1 + hydrogen atom ([H])", "bond_dissociation_enthalpy_kj_per_mol": 391}
{"bond": "C-H", "radicals_formed": "FN1CCN([C]2CC2)CC1 + hydrogen atom ([H])", "bond_dissociation_enthalpy_kj_per_mol": 419}
{"bond": "C-H", "radicals_formed": "FN1CCN(C2[CH]C2)CC1 + hydrogen atom ([H])", "bond_dissociation_enthalpy_kj_per_mol": 458}

FN1CCN(F)CC1

{"bond": "F-N", "radicals_formed": "fluorine atom ([F]) + FN1CC[N]CC1", "bond_dissociation_enthalpy_kj_per_mol": 296}
{"bond": "C-H", "radicals_formed": "FN1[CH]CN(F)CC1 + hydrogen atom ([H])", "bond_dissociation_enthalpy_kj_per_mol": 408}

FN1CCN(S)CC1

{"bond": "N-S", "radicals_formed": "FN1CC[N]CC1 + sulfanyl radical ([SH])", "bond_dissociation_enthalpy_kj_per_mol": 262}
{"bond": "S-H", "radicals_formed": "FN1CCN([S])CC1 + hydrogen atom ([H])", "bond_dissociation_enthalpy_kj_per_mol": 299}
{"bond": "F-N", "radicals_formed": "fluorine atom ([F]) + SN1CC[N]CC1", "bond_dissociation_enthalpy_kj_per_mol": 300}
{"bond": "C-H", "radicals_formed": "FN1C[CH]N(S)CC1 + hydrogen atom ([H])", "bond_dissociation_enthalpy_kj_per_mol": 397}
{"bond": "C-H", "radicals_formed": "FN1[CH]CN(S)CC1 + hydrogen atom ([H])", "bond_dissociation_enthalpy_kj_per_mol": 408}